# Deprotonation enthalpies of CC(=O)OC(=O)CCC#N, computed (gas phase, 298.15 K, machine-learned potential, ±2 kJ/mol)

ion formed: atom; deprotonation enthalpy (kJ/mol)
CC(=O)OC(=O)[CH-]CC#N: C; 1426
[CH2-]C(=O)OC(=O)CCC#N: C; 1450
CC(=O)OC(=O)C[CH-]C#N: C; 1493